## Calculated bonds broken and formed (isolated molecules, 298.15 K, bond dissociation enthalpies in kJ/mol, from a machine-learned potential, ±2 kJ/mol)

COCCC(N)=O + ammonia (N) → COC(N)CC(N)=O + hydrogen ([H][H]): ΔH 44 kJ/mol
  broken: C-H in COCCC(N)=O 400, N-H in ammonia (N) 449
  formed: C-N in COC(N)CC(N)=O 370, H-H in hydrogen ([H][H]) 435

COCCCC(C)=O + ammonia (N) → CC(=O)CCN + dimethyl ether (COC): ΔH 49 kJ/mol
  broken: C-C in COCCCC(C)=O 366, N-H in ammonia (N) 449
  formed: C-N in CC(=O)CCN 364, C-H in dimethyl ether (COC) 402

COCCCC(N)=O + chlorine (ClCl) → COC(Cl)CCC(N)=O + hydrogen chloride (Cl): ΔH -147 kJ/mol
  broken: C-H in COCCCC(N)=O 400, Cl-Cl in chlorine (ClCl) 242
  formed: C-Cl in COC(Cl)CCC(N)=O 358, H-Cl in hydrogen chloride (Cl) 431

COCCCC=O + hydrogen fluoride (F) → O=CCF + CCOC: ΔH 66 kJ/mol
  broken: C-C in COCCCC=O 353, F-H in hydrogen fluoride (F) 570
  formed: C-F in O=CCF 428, C-H in CCOC 429